**Electron affinities of radicals (computed, isolated molecules, 298.15 K, machine-learned potential, ±0.5 kcal/mol)**

radical	anion	electron affinity (kcal/mol)
[O]CC(Cc1ccncc1)C1CC1	[O-]CC(Cc1ccncc1)C1CC1	54.0
[O]CC(Cl)Cc1ccc(F)cc1	[O-]CC(Cl)Cc1ccc(F)cc1	61.3
[O]CC(F)CB(O)O	[O-]CC(F)CB(O)O	53.2
[O]B(O)CC(F)CO	[O-]B(O)CC(F)CO	91.1
[O]CC(F)CC(F)(F)F	[O-]CC(F)CC(F)(F)F	57.8